Relaxed molecules: computed positions (Å); atoms in the order of the SMILES, hydrogens last

# C=CCC/N=C/c1ccc(C)cc1

{"atoms": ["C", "C", "C", "C", "N", "C", "C", "C", "C", "C", "C", "C", "C", "H", "H", "H", "H", "H", "H", "H", "H", "H", "H", "H", "H", "H", "H", "H"],
 "positions": [[3.208, 1.493, 3.228], [1.96, 1.25, 2.828], [0.96, 0.468, 3.619], [0.501, -0.796, 2.893], [-0.219, -0.448, 1.683], [0.231, -0.901, 0.585], [-0.406, -0.616, -0.707], [-1.549, 0.182, -0.797], [-2.136, 0.421, -2.027], [-1.607, -0.124, -3.201], [-2.242, 0.162, -4.532], [-0.467, -0.917, -3.105], [0.129, -1.16, -1.873], [3.895, 2.059, 2.615], [3.572, 1.137, 4.183], [1.629, 1.621, 1.865], [1.39, 0.187, 4.583], [0.078, 1.081, 3.812], [1.365, -1.441, 2.684], [-0.187, -1.343, 3.541], [1.126, -1.535, 0.55], [-1.963, 0.598, 0.111], [-3.026, 1.036, -2.084], [-3.315, 0.31, -4.429], [-2.074, -0.656, -5.232], [-1.823, 1.066, -4.974], [-0.044, -1.352, -4.002], [1.013, -1.783, -1.814]]}

# CO/C=C/c1cccc([S@](C)=O)c1

{"atoms": ["C", "O", "C", "C", "C", "C", "C", "C", "C", "S", "C", "O", "C", "H", "H", "H", "H", "H", "H", "H", "H", "H", "H", "H", "H"],
 "positions": [[4.211, -1.181, -1.13], [3.947, 0.21, -1.167], [2.659, 0.572, -0.997], [1.61, -0.233, -0.775], [0.241, 0.26, -0.602], [-0.198, 1.489, -1.106], [-1.504, 1.921, -0.907], [-2.412, 1.128, -0.215], [-1.976, -0.095, 0.281], [-3.116, -1.175, 1.145], [-3.094, -0.265, 2.699], [-2.406, -2.449, 1.403], [-0.679, -0.538, 0.088], [5.276, -1.293, -1.3], [3.947, -1.6, -0.158], [3.653, -1.7, -1.911], [2.56, 1.647, -1.051], [1.75, -1.3, -0.672], [0.477, 2.104, -1.685], [-1.822, 2.87, -1.317], [-3.439, 1.445, -0.086], [-3.459, 0.746, 2.529], [-2.072, -0.257, 3.069], [-3.75, -0.796, 3.384], [-0.399, -1.509, 0.478]]}

# O=C1C=CC=C[C@H]1[C@@H]1CO1

{"atoms": ["O", "C", "C", "C", "C", "C", "C", "C", "C", "O", "H", "H", "H", "H", "H", "H", "H", "H"],
 "positions": [[-0.481, -2.33, 1.004], [-0.456, -1.461, 0.149], [-1.542, -1.298, -0.82], [-1.51, -0.311, -1.737], [-0.412, 0.64, -1.815], [0.627, 0.564, -0.974], [0.732, -0.508, 0.063], [1.014, 0.038, 1.452], [0.587, 1.372, 1.859], [1.957, 1.1, 1.53], [-2.362, -1.998, -0.751], [-2.328, -0.208, -2.438], [-0.453, 1.416, -2.567], [1.44, 1.276, -1.02], [1.591, -1.141, -0.196], [1.123, -0.729, 2.209], [0.403, 1.576, 2.906], [0.068, 2.001, 1.146]]}

# O=C(COc1ccccc1)/N=C/c1cccs1

{"atoms": ["O", "C", "C", "O", "C", "C", "C", "C", "C", "C", "N", "C", "C", "C", "C", "C", "S", "H", "H", "H", "H", "H", "H", "H", "H", "H", "H", "H"],
 "positions": [[-0.306, 1.212, 3.242], [-0.807, 1.252, 2.142], [-1.003, 2.56, 1.393], [-0.939, 2.409, -0.006], [0.251, 1.987, -0.525], [1.425, 1.857, 0.212], [2.581, 1.404, -0.426], [2.574, 1.086, -1.775], [1.392, 1.225, -2.501], [0.235, 1.672, -1.883], [-1.352, 0.142, 1.491], [-0.579, -0.84, 1.227], [-1.064, -2.052, 0.611], [-0.316, -3.16, 0.289], [-1.094, -4.187, -0.298], [-2.412, -3.83, -0.409], [-2.717, -2.259, 0.191], [-2.007, 2.924, 1.605], [-0.278, 3.284, 1.766], [1.463, 2.098, 1.264], [3.49, 1.303, 0.151], [3.474, 0.735, -2.258], [1.371, 0.982, -3.554], [-0.692, 1.778, -2.429], [0.49, -0.803, 1.445], [0.746, -3.222, 0.469], [-0.704, -5.139, -0.621], [-3.22, -4.416, -0.814]]}

# CCC(C)(C)C(=O)OC

{"atoms": ["C", "C", "C", "C", "C", "C", "O", "O", "C", "H", "H", "H", "H", "H", "H", "H", "H", "H", "H", "H", "H", "H", "H"],
 "positions": [[1.969, -1.039, -0.423], [0.77, -1.166, 0.506], [-0.528, -0.548, -0.039], [-0.981, -1.242, -1.317], [-1.622, -0.664, 1.028], [-0.3, 0.925, -0.333], [-0.487, 1.468, -1.392], [0.143, 1.586, 0.754], [0.361, 2.984, 0.545], [2.164, 0.004, -0.678], [1.818, -1.585, -1.352], [2.866, -1.435, 0.052], [0.568, -2.22, 0.709], [0.999, -0.697, 1.463], [-1.09, -2.311, -1.13], [-0.272, -1.097, -2.128], [-1.94, -0.848, -1.649], [-1.828, -1.716, 1.222], [-1.313, -0.192, 1.959], [-2.547, -0.195, 0.689], [-0.563, 3.471, 0.243], [1.109, 3.141, -0.226], [0.704, 3.372, 1.498]]}

# C/N=C(\CO)[S@](C)=O

{"atoms": ["C", "N", "C", "C", "O", "S", "C", "O", "H", "H", "H", "H", "H", "H", "H", "H", "H"],
 "positions": [[1.65, 1.654, -0.915], [0.668, 1.275, 0.084], [-0.236, 0.43, -0.162], [-0.588, -0.372, -1.394], [-0.628, -1.749, -1.092], [-1.364, 0.126, 1.242], [-0.175, -0.812, 2.209], [-2.398, -0.841, 0.762], [1.641, 1.046, -1.819], [2.635, 1.599, -0.458], [1.475, 2.694, -1.185], [-1.551, -0.017, -1.772], [0.156, -0.225, -2.171], [-1.401, -1.86, -0.515], [0.15, -1.671, 1.626], [-0.688, -1.126, 3.114], [0.656, -0.152, 2.446]]}